Acidities, computed (isolated molecules, 298.15 K, ±1.8 kJ/mol):

**OCCC1CCN1**

ion formed: atom, deprotonation enthalpy (kJ/mol)
[O-]CCC1CCN1: O, 1558
OCCC1CC[N-]1: N, 1586

**SC1CCN1**

[S-]C1CCN1: S, 1459

**[SiH3]C1CCN1**

[SiH3]C1CC[N-]1: N, 1617

**c1csc(C2CCN2)c1**

c1csc(C2CC[N-]2)c1: N, 1608

**CC(=O)C1CCO1**

[CH2-]C(=O)C1CCO1: C, 1520
CC(=O)[C-]1CCO1: C, 1549

**CC(=O)OC1CCO1**

[CH2-]C(=O)OC1CCO1: C, 1535